Calculated molecules in contact (gas phase, best geometry found, against the relaxed molecules far apart, ±0.1 kcal/mol)

pair                                   binding energy (kcal/mol)  closest contact
CC=C=COC with C=O (formaldehyde)       3.5                        O···H 2.49 Å
N#CCN=C=O with CSC (dimethyl sulfide)  7.3                        O···H 2.69 Å
CC/C=[N+](/C)[O-] with CCO (ethanol)   9.1                        O···H 1.82 Å